**Calculated geometry of C[C@@H](c1ncc(Cl)nn1)[C@H](OCCO)OC(F)(F)F, C9H11ClF3N3O3 (gas phase, Å, at the energy minimum)**

Rotational constants (GHz): 0.743, 0.175, 0.157

30
C[C@@H](c1ncc(Cl)nn1)[C@H](OCCO)OC(F)(F)F
C 1.838 0.679 -1.904
C 0.893 0.704 -0.704
C -0.538 0.759 -1.153
N -1.054 -0.336 -1.744
C -2.316 -0.241 -2.099
C -3.020 0.947 -1.861
Cl -4.670 1.063 -2.311
N -2.460 2.002 -1.315
N -1.180 1.901 -0.942
C 1.124 -0.526 0.173
O 0.111 -0.821 1.065
C -0.299 0.217 1.958
C -1.654 -0.211 2.466
O -2.554 -0.408 1.390
O 2.360 -0.261 0.864
C 3.141 -1.328 1.101
F 2.520 -2.287 1.786
F 4.189 -0.924 1.797
F 3.582 -1.887 -0.033
H 1.625 -0.183 -2.536
H 2.871 0.622 -1.569
H 1.716 1.583 -2.497
H 1.084 1.598 -0.113
H -2.791 -1.088 -2.576
H 1.236 -1.418 -0.442
H 0.420 0.319 2.773
H -0.389 1.168 1.433
H -1.555 -1.123 3.060
H -2.075 0.569 3.096
H -2.157 -1.087 0.837